**Geometry (calculated, gas phase, Å, at the energy minimum)**

C=C[C@H](O/C=C/C(F)F)SC, C7H10F2OS:

Rotational constants (GHz): 1.676, 0.444, 0.390

21
C7H10F2OS
C 2.200 2.097 -0.375
C 1.995 0.886 -0.886
C 0.784 0.046 -0.643
O -0.154 0.805 0.098
C -1.444 0.412 0.079
C -1.981 -0.664 -0.497
C -3.444 -0.861 -0.408
F -3.737 -2.046 0.200
F -3.998 -0.935 -1.652
S 1.226 -1.522 0.164
C 1.969 -0.882 1.675
H 3.112 2.634 -0.591
H 1.464 2.574 0.255
H 2.741 0.413 -1.512
H 0.343 -0.256 -1.597
H -2.056 1.122 0.619
H -1.418 -1.426 -1.013
H -3.954 -0.069 0.139
H 2.834 -0.263 1.453
H 2.278 -1.751 2.249
H 1.239 -0.314 2.245

CC(=O)CCOC(=O)CCc1ccccc1, C13H16O3:

Rotational constants (GHz): 0.634, 0.465, 0.329

32
C13H16O3
C 1.500 1.109 -2.339
C 0.031 0.970 -2.621
O -0.661 1.909 -2.944
C -0.545 -0.430 -2.492
C -2.023 -0.418 -2.178
O -2.230 0.100 -0.851
C -2.061 -0.779 0.146
O -1.801 -1.946 -0.021
C -2.230 -0.130 1.495
C -1.172 -0.636 2.477
C 0.225 -0.278 2.041
C 1.033 -1.214 1.395
C 2.319 -0.879 0.983
C 2.814 0.402 1.208
C 2.012 1.346 1.841
C 0.729 1.006 2.254
H 1.668 0.949 -1.272
H 1.847 2.097 -2.624
H 2.063 0.340 -2.870
H 0.001 -0.999 -1.740
H -0.378 -0.933 -3.449
H -2.549 0.272 -2.830
H -2.448 -1.416 -2.243
H -3.227 -0.389 1.856
H -2.184 0.951 1.379
H -1.263 -1.717 2.562
H -1.373 -0.206 3.458
H 0.646 -2.208 1.214
H 2.937 -1.618 0.492
H 3.815 0.661 0.895
H 2.390 2.342 2.023
H 0.115 1.744 2.756

CC(C)c1ccncc1F, C8H10FN:

Rotational constants (GHz): 2.076, 1.081, 0.838

20
C8H10FN
C -0.788 1.408 1.480
C 0.209 1.154 0.350
C 1.642 1.147 0.878
C -0.105 -0.138 -0.360
C -0.080 -1.377 0.282
C -0.375 -2.535 -0.422
N -0.694 -2.553 -1.720
C -0.724 -1.380 -2.348
C -0.439 -0.186 -1.704
F -0.495 0.950 -2.421
H -0.708 0.637 2.247
H -0.588 2.370 1.950
H -1.812 1.412 1.110
H 0.116 1.959 -0.377
H 1.774 0.370 1.631
H 2.357 0.965 0.076
H 1.879 2.105 1.339
H 0.170 -1.440 1.332
H -0.355 -3.496 0.075
H -0.983 -1.372 -3.399

COC(Cl)(CC(=O)O)OC, C5H9ClO4:

Rotational constants (GHz): 1.545, 0.852, 0.763

19
C5H9ClO4
C 2.447 -0.084 0.726
O 1.139 0.470 0.870
C 0.359 0.443 -0.239
Cl 1.015 1.683 -1.486
C -1.021 0.964 0.146
C -1.689 0.035 1.129
O -2.186 -1.023 0.842
O -1.684 0.527 2.378
O 0.405 -0.798 -0.802
C -0.462 -1.049 -1.905
H 2.951 0.122 1.663
H 2.395 -1.154 0.550
H 2.971 0.404 -0.095
H -1.641 1.033 -0.743
H -0.892 1.952 0.576
H -2.119 -0.133 2.933
H -1.489 -1.152 -1.563
H -0.124 -1.986 -2.334
H -0.373 -0.256 -2.646

FC(F)(F)O[C@H]1CN=NN1, C3H4F3N3O:

Rotational constants (GHz): 3.141, 0.848, 0.802

14
C3H4F3N3O
F 0.537 -2.244 0.842
C 0.738 -1.830 -0.421
F 2.054 -1.625 -0.540
F 0.392 -2.804 -1.237
O 0.020 -0.741 -0.720
C 0.233 0.398 0.152
C -0.297 1.622 -0.565
N -1.675 1.764 -0.051
N -1.817 1.054 0.958
N -0.630 0.398 1.290
H 1.281 0.439 0.427
H -0.303 1.511 -1.644
H 0.257 2.517 -0.286
H -0.790 -0.459 1.795

COC(=O)C(=O)CC(=O)C(C)=O, C7H8O5:

Rotational constants (GHz): 1.420, 0.703, 0.608

20
C7H8O5
C 3.051 -0.103 -1.376
O 1.873 0.688 -1.591
C 1.041 0.717 -0.569
O 1.210 0.163 0.493
C -0.211 1.558 -0.844
O -0.356 2.146 -1.881
C -1.172 1.662 0.319
C -1.380 0.419 1.156
O -1.561 0.449 2.348
C -1.463 -0.908 0.393
C -1.646 -2.145 1.208
O -1.381 -0.883 -0.816
H 3.621 -0.027 -2.294
H 2.772 -1.134 -1.176
H 3.615 0.289 -0.534
H -0.823 2.443 0.996
H -2.131 1.975 -0.096
H -1.700 -3.008 0.553
H -0.812 -2.239 1.902
H -2.548 -2.060 1.812